Computed reaction enthalpies from bond strengths (isolated molecules, 298.15 K, bond dissociation enthalpies in kJ/mol, machine-learned potential, ±2 kJ/mol)

NCCC=CC(=O)O + ClCl -> O=C(O)C=CCl + NCCCl
Broken: C-C in NCCC=CC(=O)O 434.4, Cl-Cl in ClCl 242.0
Formed: C-Cl in O=C(O)C=CCl 399.7, C-Cl in NCCCl 359.6
ΔH = 676.4 - 759.3 = -82.9 kJ/mol

NCCC=CC(F)(F)F + OO -> OC=CC(F)(F)F + NCCO
Broken: C-C in NCCC=CC(F)(F)F 435.9, O-O in OO 209.5
Formed: C-O in OC=CC(F)(F)F 469.2, C-O in NCCO 404.8
ΔH = 645.4 - 874.0 = -228.6 kJ/mol

NCCC=CON=O + N -> NCCN + C=CON=O
Broken: C-C in NCCC=CON=O 437.8, N-H in N 448.6
Formed: C-N in NCCN 362.8, C-H in C=CON=O 478.7
ΔH = 886.4 - 841.5 = 44.9 kJ/mol

NCCC=Cc1ccccc1 + F -> Fc1ccccc1 + C=CCCN
Broken: C-C in NCCC=Cc1ccccc1 488.1, F-H in F 570.3
Formed: C-F in Fc1ccccc1 529.5, C-H in C=CCCN 464.9
ΔH = 1058.4 - 994.4 = 64.0 kJ/mol